Conformers (calculated, gas phase, atoms numbered as in the SMILES, hydrogens last, ±0.4 kJ/mol)

C=CCS/C=C/c1ccccc1:

conformer,shape,energy above the lowest (kJ/mol)
1,C1-C2-C3-S4 116°; C2-C3-S4-C5 -64°; C3-S4-C5-C6 -148°; C5-C6-C7-C8 13°,0.0
2,C1-C2-C3-S4 -115°; C2-C3-S4-C5 64°; C3-S4-C5-C6 -153°; C5-C6-C7-C8 12°,1.8

C=CCS/C=C\c1ccccc1:

conformer,shape,energy above the lowest (kJ/mol)
1,C1-C2-C3-S4 -117°; C2-C3-S4-C5 65°; C3-S4-C5-C6 166°; C5-C6-C7-C8 -160°,0.0
2,C1-C2-C3-S4 -118°; C2-C3-S4-C5 64°; C3-S4-C5-C6 -174°; C5-C6-C7-C8 -16°,0.6
3,C1-C2-C3-S4 -120°; C2-C3-S4-C5 63°; C3-S4-C5-C6 -172°; C5-C6-C7-C8 -17°,0.6
4,C1-C2-C3-S4 -119°; C2-C3-S4-C5 66°; C3-S4-C5-C6 -170°; C5-C6-C7-C8 -19°,0.7
5,C1-C2-C3-S4 3°; C2-C3-S4-C5 72°; C3-S4-C5-C6 167°; C5-C6-C7-C8 -159°,5.0

N[C@H](C(=O)NCF)c1ccncc1:

conformer,shape,energy above the lowest (kJ/mol)
1,H14-N1-C2-C3 169°; N1-C2-C3-O4 157°; C2-C3-N5-C6 179°; C3-N5-C6-F7 -93°; N1-C2-C8-C9 -161°,0.0
2,H14-N1-C2-C3 169°; N1-C2-C3-O4 159°; C2-C3-N5-C6 -170°; C3-N5-C6-F7 92°; N1-C2-C8-C9 -155°,1.8
3,H14-N1-C2-C3 84°; N1-C2-C3-O4 -165°; C2-C3-N5-C6 -177°; C3-N5-C6-F7 92°; N1-C2-C8-C9 -97°; hydrogen bond N5-H···N1 2.14 Å,6.0
4,H14-N1-C2-C3 57°; N1-C2-C3-O4 -16°; C2-C3-N5-C6 -9°; C3-N5-C6-F7 -77°; N1-C2-C8-C9 91°,14.8

C=C[C@H](CCl)S/C=C\C(C)=O:

conformer,shape,energy above the lowest (kJ/mol)
1,C1-C2-C3-C4 -126°; C2-C3-C4-Cl5 65°; C2-C3-S6-C7 -62°; C3-S6-C7-C8 -177°; C7-C8-C9-C10 0°,0.0
2,C1-C2-C3-C4 9°; C2-C3-C4-Cl5 67°; C2-C3-S6-C7 58°; C3-S6-C7-C8 172°; C7-C8-C9-C10 1°,0.6
3,C1-C2-C3-C4 -121°; C2-C3-C4-Cl5 174°; C2-C3-S6-C7 -63°; C3-S6-C7-C8 -180°; C7-C8-C9-C10 -1°,1.5
4,C1-C2-C3-C4 -124°; C2-C3-C4-Cl5 69°; C2-C3-S6-C7 -168°; C3-S6-C7-C8 -175°; C7-C8-C9-C10 -1°,2.0
5,C1-C2-C3-C4 -119°; C2-C3-C4-Cl5 -59°; C2-C3-S6-C7 -167°; C3-S6-C7-C8 -170°; C7-C8-C9-C10 0°,7.6

CSCc1nn[nH]c1/C(C)=C/Cl:

conformer,shape,energy above the lowest (kJ/mol)
1,C1-S2-C3-C4 61°; S2-C3-C4-N5 -97°; N7-C8-C9-C10 -28°,0.0
2,C1-S2-C3-C4 -175°; S2-C3-C4-N5 -96°; N7-C8-C9-C10 -25°,6.1
3,C1-S2-C3-C4 67°; S2-C3-C4-N5 -92°; N7-C8-C9-C10 142°,6.5
4,C1-S2-C3-C4 64°; S2-C3-C4-N5 -105°; N7-C8-C9-C10 41°,8.8

CC(=O)N[C@]1(C(=O)O)CCC[C@H]2C[C@H](S(N)(=O)=O)OC[C@@H]21:

conformer,shape,energy above the lowest (kJ/mol)
1,C1-C2-N4-C5 -171°; C2-N4-C5-C6 54°; N4-C5-C6-O7 31°; C5-C6-O8-H26 -178°; C13-C14-S15-N16 64°; N4 on C5 axial; C6 on C5 equatorial; C13 on C12 equatorial; C20 on C21 equatorial; C11 on C12 equatorial; S15 on C14 axial; C5 on C21 equatorial,0.0
2,C1-C2-N4-C5 172°; C2-N4-C5-C6 69°; N4-C5-C6-O7 128°; C5-C6-O8-H26 4°; C13-C14-S15-N16 -60°; hydrogen bond O8-H···O3 1.67 Å,4.4
3,C1-C2-N4-C5 172°; C2-N4-C5-C6 -41°; N4-C5-C6-O7 -48°; C5-C6-O8-H26 177°; C13-C14-S15-N16 70°; N4 on C5 axial; C6 on C5 equatorial; C13 on C12 equatorial; C20 on C21 equatorial; C11 on C12 equatorial; S15 on C14 axial; C5 on C21 equatorial,7.1
4,C1-C2-N4-C5 167°; C2-N4-C5-C6 -41°; N4-C5-C6-O7 -43°; C5-C6-O8-H26 177°; C13-C14-S15-N16 -57°; N4 on C5 axial; C6 on C5 equatorial; C13 on C12 equatorial; C20 on C21 equatorial; C11 on C12 equatorial; S15 on C14 axial; C5 on C21 equatorial,13.7
5,C1-C2-N4-C5 7°; C2-N4-C5-C6 50°; N4-C5-C6-O7 13°; C5-C6-O8-H26 -177°; C13-C14-S15-N16 -63°; N4 on C5 axial; C6 on C5 equatorial; C13 on C12 equatorial; C20 on C21 equatorial; C11 on C12 equatorial; S15 on C14 axial; C5 on C21 equatorial,28.5